Computed heats of reaction (isolated molecules, 298.15 K, machine-learned potential, ±2 kJ/mol)

{"reaction": "C=C(C)C(=O)C=O + [H][H] → C=C(C)C(O)C=O", "type": "hydrogenation of the C=O bond", "delta_h_kj_per_mol": -82, "gibbs_energy_of_reaction_kj_per_mol": -45, "log10_k": 7.8}
{"reaction": "C=C(C)C(=O)C=O + Br → CC(CBr)C(=O)C=O", "type": "addition of hydrogen bromide to the C=C bond", "delta_h_kj_per_mol": -60, "gibbs_energy_of_reaction_kj_per_mol": -14, "log10_k": 2.4}
{"reaction": "C=C(C)C(=O)C=O + C → C=C(C)C + O=CC=O", "type": "exchange of groups with methane", "delta_h_kj_per_mol": 42, "gibbs_energy_of_reaction_kj_per_mol": 37, "log10_k": -6.5}
{"reaction": "C=C(C)C(=O)C=O + CO → C=C(C)C(=O)C(O)OC", "type": "addition of methanol to the carbonyl group", "delta_h_kj_per_mol": -68, "gibbs_energy_of_reaction_kj_per_mol": -13, "log10_k": 2.3}
{"reaction": "C=C(C)C(=O)C=O + O → CC(C)(O)C(=O)C=O", "type": "addition of water to the C=C bond", "delta_h_kj_per_mol": -51, "gibbs_energy_of_reaction_kj_per_mol": -2, "log10_k": 0.3}
{"reaction": "C=C(C)C(=O)C=O + Cl → CC(CCl)C(=O)C=O", "type": "addition of hydrogen chloride to the C=C bond", "delta_h_kj_per_mol": -51, "gibbs_energy_of_reaction_kj_per_mol": -5, "log10_k": 0.9}
{"reaction": "C=C(C)C(=O)C=O + Cl → CC(C)(Cl)C(=O)C=O", "type": "addition of hydrogen chloride to the C=C bond", "delta_h_kj_per_mol": -53, "gibbs_energy_of_reaction_kj_per_mol": -7, "log10_k": 1.3}
{"reaction": "C=C(C)C(=O)C=O + C#N → C=C(C)C(=O)C(O)C#N", "type": "addition of hydrogen cyanide to the carbonyl group", "delta_h_kj_per_mol": -74, "gibbs_energy_of_reaction_kj_per_mol": -26, "log10_k": 4.6}
{"reaction": "C=CC(=O)C(=O)S + O → C=CC(O)(O)C(=O)S", "type": "hydration of the carbonyl group", "delta_h_kj_per_mol": -17, "gibbs_energy_of_reaction_kj_per_mol": 31, "log10_k": -5.5}
{"reaction": "C=CC(=O)C(=O)S + C → C=C + CC(=O)C(=O)S", "type": "exchange of groups with methane", "delta_h_kj_per_mol": 18, "gibbs_energy_of_reaction_kj_per_mol": 13, "log10_k": -2.3}
{"reaction": "C=CC(=O)C(=O)S + C → C=CC + O=CC(=O)S", "type": "exchange of groups with methane", "delta_h_kj_per_mol": 44, "gibbs_energy_of_reaction_kj_per_mol": 36, "log10_k": -6.2}
{"reaction": "C=CC(=O)C(=O)S + O → O=C(S)C(=O)CCO", "type": "addition of water to the C=C bond", "delta_h_kj_per_mol": -41, "gibbs_energy_of_reaction_kj_per_mol": 6, "log10_k": -1.1}
{"reaction": "C=CC(=O)C(=O)S + [H][H] → CCC(=O)C(=O)S", "type": "hydrogenation of the C=C bond", "delta_h_kj_per_mol": -130, "gibbs_energy_of_reaction_kj_per_mol": -95, "log10_k": 16.7}
{"reaction": "C=CC(=O)C(=O)S + Cl → CC(Cl)C(=O)C(=O)S", "type": "addition of hydrogen chloride to the C=C bond", "delta_h_kj_per_mol": -54, "gibbs_energy_of_reaction_kj_per_mol": -9, "log10_k": 1.6}
{"reaction": "C=CC(=O)C(=O)S + Cl → O=C(S)C(=O)CCCl", "type": "addition of hydrogen chloride to the C=C bond", "delta_h_kj_per_mol": -57, "gibbs_energy_of_reaction_kj_per_mol": -14, "log10_k": 2.5}
{"reaction": "C=CC(=O)C(=O)S + CO → C=CC(O)(OC)C(=O)S", "type": "addition of methanol to the carbonyl group", "delta_h_kj_per_mol": -38, "gibbs_energy_of_reaction_kj_per_mol": 17, "log10_k": -3.0}
{"reaction": "C=CC(=O)C(N)=O + O → NC(=O)C(=O)CCO", "type": "addition of water to the C=C bond", "delta_h_kj_per_mol": -38, "gibbs_energy_of_reaction_kj_per_mol": 10, "log10_k": -1.8}
{"reaction": "C=CC(=O)C(N)=O + BrBr → NC(=O)C(=O)C(Br)CBr", "type": "addition of bromine to the C=C bond", "delta_h_kj_per_mol": -105, "gibbs_energy_of_reaction_kj_per_mol": -58, "log10_k": 10.1}
{"reaction": "C=CC(=O)C(N)=O + [H][H] → CCC(=O)C(N)=O", "type": "hydrogenation of the C=C bond", "delta_h_kj_per_mol": -129, "gibbs_energy_of_reaction_kj_per_mol": -94, "log10_k": 16.5}
{"reaction": "C=CC(=O)C(N)=O + C → C=CC=O + CC(N)=O", "type": "exchange of groups with methane", "delta_h_kj_per_mol": 24, "gibbs_energy_of_reaction_kj_per_mol": 11, "log10_k": -2.0}
{"reaction": "C=CC(=O)C(N)=O + Br → NC(=O)C(=O)CCBr", "type": "addition of hydrogen bromide to the C=C bond", "delta_h_kj_per_mol": -66, "gibbs_energy_of_reaction_kj_per_mol": -23, "log10_k": 4.1}
{"reaction": "C=CC(=O)C(N)=O + O → C=CC(O)(O)C(N)=O", "type": "hydration of the carbonyl group", "delta_h_kj_per_mol": -19, "gibbs_energy_of_reaction_kj_per_mol": 30, "log10_k": -5.3}
{"reaction": "C=CC(=O)C(N)=O + Cl → CC(Cl)C(=O)C(N)=O", "type": "addition of hydrogen chloride to the C=C bond", "delta_h_kj_per_mol": -54, "gibbs_energy_of_reaction_kj_per_mol": -10, "log10_k": 1.7}
{"reaction": "C=CC(=O)C(N)=O + CN → C=CC(=NC)C(N)=O + O", "type": "imine formation with methylamine", "delta_h_kj_per_mol": -10, "gibbs_energy_of_reaction_kj_per_mol": -4, "log10_k": 0.8}
{"reaction": "C=CCC(=O)C(=O)C(F)(F)F + C → C=C + CCC(=O)C(=O)C(F)(F)F", "type": "exchange of groups with methane", "delta_h_kj_per_mol": 14, "gibbs_energy_of_reaction_kj_per_mol": 10, "log10_k": -1.7}
{"reaction": "C=CCC(=O)C(=O)C(F)(F)F + C → C=CCC=O + CC(=O)C(F)(F)F", "type": "exchange of groups with methane", "delta_h_kj_per_mol": -2, "gibbs_energy_of_reaction_kj_per_mol": -15, "log10_k": 2.7}
{"reaction": "C=CCC(=O)C(=O)C(F)(F)F + CN → C=CCC(=NC)C(=O)C(F)(F)F + O", "type": "imine formation with methylamine", "delta_h_kj_per_mol": -28, "gibbs_energy_of_reaction_kj_per_mol": -21, "log10_k": 3.7}
{"reaction": "C=CCC(=O)C(=O)C(F)(F)F + Br → CC(Br)CC(=O)C(=O)C(F)(F)F", "type": "addition of hydrogen bromide to the C=C bond", "delta_h_kj_per_mol": -80, "gibbs_energy_of_reaction_kj_per_mol": -32, "log10_k": 5.6}
{"reaction": "C=CCC(=O)C(=O)C(F)(F)F + Br → O=C(CCCBr)C(=O)C(F)(F)F", "type": "addition of hydrogen bromide to the C=C bond", "delta_h_kj_per_mol": -77, "gibbs_energy_of_reaction_kj_per_mol": -29, "log10_k": 5.1}
{"reaction": "C=CCC(=O)C(=O)C(F)(F)F + ClCl → C=CC(Cl)C(=O)C(=O)C(F)(F)F + Cl", "type": "chlorination of a saturated carbon", "delta_h_kj_per_mol": -108, "gibbs_energy_of_reaction_kj_per_mol": -105, "log10_k": 18.3}
{"reaction": "C=CCC(=O)C(=O)C(F)(F)F + BrBr → O=C(CC(Br)CBr)C(=O)C(F)(F)F", "type": "addition of bromine to the C=C bond", "delta_h_kj_per_mol": -122, "gibbs_energy_of_reaction_kj_per_mol": -71, "log10_k": 12.5}
{"reaction": "C=CCC(=O)C(=O)C(F)(F)F + NO → C=CCC(=NO)C(=O)C(F)(F)F + O", "type": "oxime formation", "delta_h_kj_per_mol": -69, "gibbs_energy_of_reaction_kj_per_mol": -62, "log10_k": 10.8}
{"reaction": "C=CCC(=O)C(=O)CC#N + CN → C=CCC(=NC)C(=O)CC#N + O", "type": "imine formation with methylamine", "delta_h_kj_per_mol": -25, "gibbs_energy_of_reaction_kj_per_mol": -19, "log10_k": 3.3}
{"reaction": "C=CCC(=O)C(=O)CC#N + BrBr → N#CCC(=O)C(=O)CC(Br)CBr", "type": "addition of bromine to the C=C bond", "delta_h_kj_per_mol": -123, "gibbs_energy_of_reaction_kj_per_mol": -73, "log10_k": 12.7}
{"reaction": "C=CCC(=O)C(=O)CC#N + O → CC(O)CC(=O)C(=O)CC#N", "type": "addition of water to the C=C bond", "delta_h_kj_per_mol": -61, "gibbs_energy_of_reaction_kj_per_mol": -12, "log10_k": 2.1}
{"reaction": "C=CCC(=O)C(=O)CC#N + NO → C=CCC(=O)C(CC#N)=NO + O", "type": "oxime formation", "delta_h_kj_per_mol": -65, "gibbs_energy_of_reaction_kj_per_mol": -57, "log10_k": 10.0}
{"reaction": "C=CCC(=O)C(=O)CC#N + CO → C=CCC(=O)C(O)(CC#N)OC", "type": "addition of methanol to the carbonyl group", "delta_h_kj_per_mol": -63, "gibbs_energy_of_reaction_kj_per_mol": -5, "log10_k": 0.9}
{"reaction": "C=CCC(=O)C(=O)CC#N + CO → C=CCC(O)(OC)C(=O)CC#N", "type": "addition of methanol to the carbonyl group", "delta_h_kj_per_mol": -56, "gibbs_energy_of_reaction_kj_per_mol": 2, "log10_k": -0.3}
{"reaction": "C=CCC(=O)C(=O)CC#N + C#N → C=CCC(=O)C(O)(C#N)CC#N", "type": "addition of hydrogen cyanide to the carbonyl group", "delta_h_kj_per_mol": -57, "gibbs_energy_of_reaction_kj_per_mol": -7, "log10_k": 1.2}
{"reaction": "C=CCC(=O)C(=O)CC#N + O → C=CCC(=O)C(=O)CC(N)=O", "type": "addition of water to the C≡N bond", "delta_h_kj_per_mol": -88, "gibbs_energy_of_reaction_kj_per_mol": -41, "log10_k": 7.2}
{"reaction": "C=CCC(=O)C(=O)CCO + CO → C=CCC(=O)C(O)(CCO)OC", "type": "addition of methanol to the carbonyl group", "delta_h_kj_per_mol": -53, "gibbs_energy_of_reaction_kj_per_mol": 4, "log10_k": -0.6}
{"reaction": "C=CCC(=O)C(=O)CCO + Br → CC(Br)CC(=O)C(=O)CCO", "type": "addition of hydrogen bromide to the C=C bond", "delta_h_kj_per_mol": -74, "gibbs_energy_of_reaction_kj_per_mol": -26, "log10_k": 4.6}
{"reaction": "C=CCC(=O)C(=O)CCO + C=CC=C → O=C(CCO)C(=O)CC1CC=CCC1", "type": "Diels-Alder reaction with 1,3-butadiene", "delta_h_kj_per_mol": -170, "gibbs_energy_of_reaction_kj_per_mol": -106, "log10_k": 18.5}
{"reaction": "C=CCC(=O)C(=O)CCO + [H][H] → CCCC(=O)C(=O)CCO", "type": "hydrogenation of the C=C bond", "delta_h_kj_per_mol": -130, "gibbs_energy_of_reaction_kj_per_mol": -92, "log10_k": 16.2}
{"reaction": "C=CCC(=O)C(=O)CCO + Cl → CC(Cl)CC(=O)C(=O)CCO", "type": "addition of hydrogen chloride to the C=C bond", "delta_h_kj_per_mol": -73, "gibbs_energy_of_reaction_kj_per_mol": -26, "log10_k": 4.5}
{"reaction": "C=CCC(=O)C(=O)CCO + Cl → O=C(CCO)C(=O)CCCCl", "type": "addition of hydrogen chloride to the C=C bond", "delta_h_kj_per_mol": -63, "gibbs_energy_of_reaction_kj_per_mol": -15, "log10_k": 2.7}
{"reaction": "C=CCC(=O)C(=O)CCO + CN → C=CCC(=NC)C(=O)CCO + O", "type": "imine formation with methylamine", "delta_h_kj_per_mol": -21, "gibbs_energy_of_reaction_kj_per_mol": -15, "log10_k": 2.6}
{"reaction": "C=CCC(=O)C(=O)CCO + ClCl → C=CC(Cl)C(=O)C(=O)CCO + Cl", "type": "chlorination of a saturated carbon", "delta_h_kj_per_mol": -106, "gibbs_energy_of_reaction_kj_per_mol": -102, "log10_k": 17.9}